Computed bond lengths and angles (gas phase, atoms numbered as in the SMILES, hydrogens last):

**C[S@@](=O)[C@H](Br)Cc1ccco1**

bond: length (Å)
C1-S2: 1.790
S2=O3: 1.478
S2-C4: 1.825
C4-Br5: 1.941
C4-C6: 1.526
C6-C7: 1.485
C7:C8: 1.356
C8:C9: 1.433
C9:C10: 1.354
C10:O11: 1.362
O11:C7: 1.366
C1-H12: 1.087
C1-H13: 1.087
C1-H14: 1.089
C4-H15: 1.089
C6-H16: 1.090
C6-H17: 1.089
C8-H18: 1.076
C9-H19: 1.075
C10-H20: 1.074

angle: value (degrees)
C1-S2-O3: 107.6
C1-S2-C4: 98.4
O3-S2-C4: 107.4
S2-C4-Br5: 113.7
S2-C4-C6: 107.9
Br5-C4-C6: 108.9
C4-C6-C7: 111.8
C6-C7-C8: 133.3
C6-C7-O11: 116.5
C8-C7-O11: 110.2
C7-C8-C9: 106.3
C8-C9-C10: 106.1
C9-C10-O11: 110.6
C10-O11-C7: 106.7

**CO[C@@H]1C[C@@H](Br)CS[C@@H]1CN**

bond: length (Å)
C1-O2: 1.411
O2-C3: 1.416
C3-C4: 1.529
C4-C5: 1.516
C5-Br6: 1.964
C5-C7: 1.512
C7-S8: 1.808
S8-C9: 1.812
C9-C10: 1.524
C10-N11: 1.462
C9-C3: 1.525
C1-H12: 1.086
C1-H13: 1.093
C1-H14: 1.093
C3-H15: 1.095
C4-H16: 1.090
C4-H17: 1.093
C5-H18: 1.086
C7-H19: 1.088
C7-H20: 1.091
C9-H21: 1.095
C10-H22: 1.095
C10-H23: 1.088
N11-H24: 1.012
N11-H25: 1.010

angle: value (degrees)
C1-O2-C3: 112.6
O2-C3-C4: 111.2
O2-C3-C9: 108.6
C4-C3-C9: 112.4
C3-C4-C5: 112.2
C4-C5-Br6: 108.6
C4-C5-C7: 112.8
Br6-C5-C7: 108.5
C5-C7-S8: 110.1
C7-S8-C9: 98.0
S8-C9-C10: 107.7
S8-C9-C3: 112.7
C10-C9-C3: 112.0
C9-C10-N11: 109.8

**CO[C@@H]1C[C@@H](Br)CS[C@H]1CN**

bond: length (Å)
C1-O2: 1.413
O2-C3: 1.420
C3-C4: 1.524
C4-C5: 1.518
C5-Br6: 1.958
C5-C7: 1.517
C7-S8: 1.800
S8-C9: 1.818
C9-C10: 1.525
C10-N11: 1.461
C9-C3: 1.522
C1-H12: 1.094
C1-H13: 1.092
C1-H14: 1.086
C3-H15: 1.092
C4-H16: 1.090
C4-H17: 1.095
C5-H18: 1.088
C7-H19: 1.094
C7-H20: 1.088
C9-H21: 1.094
C10-H22: 1.096
C10-H23: 1.089
N11-H24: 1.013
N11-H25: 1.011

angle: value (degrees)
C1-O2-C3: 112.3
O2-C3-C4: 108.5
O2-C3-C9: 107.1
C4-C3-C9: 112.6
C3-C4-C5: 115.0
C4-C5-Br6: 110.6
C4-C5-C7: 112.4
Br6-C5-C7: 110.7
C5-C7-S8: 114.1
C7-S8-C9: 99.1
S8-C9-C10: 107.9
S8-C9-C3: 110.8
C10-C9-C3: 112.3
C9-C10-N11: 111.3

**CO[C@@H]1C[C@H](Br)CS[C@@H]1CN**

bond: length (Å)
C1-O2: 1.412
O2-C3: 1.420
C3-C4: 1.525
C4-C5: 1.517
C5-Br6: 1.962
C5-C7: 1.511
C7-S8: 1.810
S8-C9: 1.817
C9-C10: 1.536
C10-N11: 1.456
C9-C3: 1.537
C1-H12: 1.093
C1-H13: 1.086
C1-H14: 1.093
C3-H15: 1.097
C4-H16: 1.089
C4-H17: 1.091
C5-H18: 1.087
C7-H19: 1.090
C7-H20: 1.088
C9-H21: 1.093
C10-H22: 1.090
C10-H23: 1.090
N11-H24: 1.011
N11-H25: 1.011

angle: value (degrees)
C1-O2-C3: 113.2
O2-C3-C4: 105.6
O2-C3-C9: 112.7
C4-C3-C9: 113.2
C3-C4-C5: 112.4
C4-C5-Br6: 108.8
C4-C5-C7: 113.2
Br6-C5-C7: 108.6
C5-C7-S8: 109.9
C7-S8-C9: 99.3
S8-C9-C10: 112.0
S8-C9-C3: 108.5
C10-C9-C3: 115.5
C9-C10-N11: 116.2

**CO[C@@H]1C[C@H](Br)CS[C@H]1CN**

bond: length (Å)
C1-O2: 1.413
O2-C3: 1.418
C3-C4: 1.528
C4-C5: 1.515
C5-Br6: 1.964
C5-C7: 1.512
C7-S8: 1.807
S8-C9: 1.816
C9-C10: 1.525
C10-N11: 1.461
C9-C3: 1.522
C1-H12: 1.093
C1-H13: 1.093
C1-H14: 1.086
C3-H15: 1.094
C4-H16: 1.090
C4-H17: 1.093
C5-H18: 1.087
C7-H19: 1.091
C7-H20: 1.088
C9-H21: 1.093
C10-H22: 1.088
C10-H23: 1.096
N11-H24: 1.012
N11-H25: 1.010

angle: value (degrees)
C1-O2-C3: 112.7
O2-C3-C4: 109.0
O2-C3-C9: 107.0
C4-C3-C9: 112.5
C3-C4-C5: 112.6
C4-C5-Br6: 109.1
C4-C5-C7: 112.3
Br6-C5-C7: 108.4
C5-C7-S8: 110.1
C7-S8-C9: 99.1
S8-C9-C10: 108.2
S8-C9-C3: 110.7
C10-C9-C3: 112.3
C9-C10-N11: 111.3

**COC(=O)CN(C=O)CC=O**

bond: length (Å)
C1-O2: 1.434
O2-C3: 1.337
C3=O4: 1.203
C3-C5: 1.516
C5-N6: 1.436
N6-C7: 1.360
C7=O8: 1.212
N6-C9: 1.438
C9-C10: 1.507
C10=O11: 1.206
C1-H12: 1.086
C1-H13: 1.083
C1-H14: 1.086
C5-H15: 1.091
C5-H16: 1.090
C7-H17: 1.100
C9-H18: 1.093
C9-H19: 1.091
C10-H20: 1.104

angle: value (degrees)
C1-O2-C3: 114.6
O2-C3-O4: 124.5
O2-C3-C5: 109.9
O4-C3-C5: 125.6
C3-C5-N6: 112.9
C5-N6-C7: 121.0
C5-N6-C9: 119.8
C7-N6-C9: 119.0
N6-C7-O8: 124.9
N6-C9-C10: 113.5
C9-C10-O11: 124.4